Reaction enthalpies from bond strengths, calculated (isolated molecules, 298.15 K, bond dissociation enthalpies in kcal/mol, ±0.4 kcal/mol)

CC#CC1C=N1 + BrBr (bromine) -> BrC1C=N1 + CC#CBr
Broken: C-C in CC#CC1C=N1 128.2, Br-Br in BrBr (bromine) 46.0
Formed: C-Br in BrC1C=N1 73.6, C-Br in CC#CBr 95.5
ΔH = 174.2 - 169.1 = 5.1 kcal/mol

CC(C)C1C=N1 + Cl (hydrogen chloride) -> ClC1C=N1 + CCC (propane)
Broken: C-C in CC(C)C1C=N1 92.6, Cl-H in Cl (hydrogen chloride) 103.0
Formed: C-Cl in ClC1C=N1 88.4, C-H in CCC (propane) 98.4
ΔH = 195.6 - 186.8 = 8.8 kcal/mol